**Vibrations, computed (isolated molecules, harmonic)**

**C1CCC(NCONc2nnon2)C1, C7H13N5O2**

Frequencies (harmonic, cm-1): 23, 30, 32, 40, 64, 91, 152, 196, 240, 311, 367, 421, 464, 495, 533, 626, 636, 646, 710, 733, 750, 765, 797, 834, 871, 886, 894, 909, 938, 971, 981, 991, 1022, 1043, 1050, 1072, 1096, 1111, 1188, 1207, 1213, 1227, 1247, 1273, 1304, 1315, 1318, 1340, 1342, 1346, 1370, 1392, 1414, 1441, 1492, 1498, 1501, 1502, 1506, 1521, 1528, 1619, 2951, 3042, 3046, 3057, 3070, 3082, 3092, 3099, 3107, 3123, 3147, 3534, 3545
Zero-point energy: 139.8 kcal/mol
Entropy at 298.15 K (vibrations below 60 cm^-1 counted as 60): 486.1 J/(mol K)
Rotational constants (GHz): 2.424, 0.250, 0.244

**CN[C@]12CCCC[C@H]1O[C@@H](OCC#N)N2, C10H17N3O2**

Frequencies (harmonic, cm-1): 31, 50, 56, 95, 121, 155, 175, 215, 240, 272, 292, 324, 340, 353, 368, 425, 456, 488, 516, 556, 603, 624, 654, 714, 742, 754, 817, 855, 867, 901, 907, 930, 948, 994, 1008, 1023, 1043, 1057, 1074, 1090, 1105, 1126, 1133, 1139, 1156, 1175, 1190, 1204, 1245, 1277, 1301, 1303, 1321, 1361, 1373, 1381, 1390, 1392, 1393, 1400, 1414, 1429, 1458, 1471, 1476, 1488, 1488, 1495, 1504, 1509, 1516, 1537, 2289, 2977, 3013, 3025, 3034, 3038, 3041, 3042, 3059, 3084, 3088, 3092, 3095, 3107, 3135, 3136, 3533, 3550
Zero-point energy: 173.9 kcal/mol
Entropy at 298.15 K (vibrations below 60 cm^-1 counted as 60): 496.0 J/(mol K)
Rotational constants (GHz): 1.026, 0.405, 0.357